Enthalpies of homolysis, computed (isolated molecules, 298.15 K, machine-learned potential, ±2 kJ/mol)

OCc1cccc2cc(Cc3ccccc3)[nH]c12:

{"bond": "C-H", "radicals_formed": "OCc1cccc2cc([CH]c3ccccc3)[nH]c12 + [H]", "enthalpy_of_homolysis_kj_per_mol": 338}
{"bond": "C-O", "radicals_formed": "[OH] + [CH2]c1cccc2cc(Cc3ccccc3)[nH]c12", "enthalpy_of_homolysis_kj_per_mol": 347}
{"bond": "C-H", "radicals_formed": "O[CH]c1cccc2cc(Cc3ccccc3)[nH]c12 + [H]", "enthalpy_of_homolysis_kj_per_mol": 350}
{"bond": "C-C", "radicals_formed": "[CH2]c1cc2cccc(CO)c2[nH]1 + [c]1ccccc1", "enthalpy_of_homolysis_kj_per_mol": 371}
{"bond": "N-H", "radicals_formed": "OCc1cccc2c1[N]C(Cc1ccccc1)=C2 + [H]", "enthalpy_of_homolysis_kj_per_mol": 391}
{"bond": "C-C", "radicals_formed": "OCc1cccc2c[c][nH]c12 + [CH2]c1ccccc1", "enthalpy_of_homolysis_kj_per_mol": 415}
{"bond": "C-C", "radicals_formed": "[CH2]O + [c]1cccc2cc(Cc3ccccc3)[nH]c12", "enthalpy_of_homolysis_kj_per_mol": 430}
{"bond": "O-H", "radicals_formed": "[O]Cc1cccc2cc(Cc3ccccc3)[nH]c12 + [H]", "enthalpy_of_homolysis_kj_per_mol": 441}
{"bond": "C-H", "radicals_formed": "OCc1cccc2cc(Cc3c[c]ccc3)[nH]c12 + [H]", "enthalpy_of_homolysis_kj_per_mol": 471}
{"bond": "C-H", "radicals_formed": "OCc1cccc2cc(Cc3[c]cccc3)[nH]c12 + [H]", "enthalpy_of_homolysis_kj_per_mol": 471}
{"bond": "C-H", "radicals_formed": "OCc1cccc2cc(Cc3cc[c]cc3)[nH]c12 + [H]", "enthalpy_of_homolysis_kj_per_mol": 472}
{"bond": "C-H", "radicals_formed": "OCc1c[c]cc2cc(Cc3ccccc3)[nH]c12 + [H]", "enthalpy_of_homolysis_kj_per_mol": 473}
{"bond": "C-H", "radicals_formed": "OCc1cc[c]c2cc(Cc3ccccc3)[nH]c12 + [H]", "enthalpy_of_homolysis_kj_per_mol": 473}
{"bond": "C-H", "radicals_formed": "OCc1[c]ccc2cc(Cc3ccccc3)[nH]c12 + [H]", "enthalpy_of_homolysis_kj_per_mol": 473}
{"bond": "C-H", "radicals_formed": "OCc1cccc2[c]c(Cc3ccccc3)[nH]c12 + [H]", "enthalpy_of_homolysis_kj_per_mol": 501}

OCc1cccc2cc(O)[nH]c12:

{"bond": "O-H", "radicals_formed": "[O]c1cc2cccc(CO)c2[nH]1 + [H]", "enthalpy_of_homolysis_kj_per_mol": 294}
{"bond": "C-O", "radicals_formed": "[OH] + [CH2]c1cccc2cc(O)[nH]c12", "enthalpy_of_homolysis_kj_per_mol": 348}
{"bond": "C-H", "radicals_formed": "O[CH]c1cccc2cc(O)[nH]c12 + [H]", "enthalpy_of_homolysis_kj_per_mol": 351}
{"bond": "N-H", "radicals_formed": "OCc1cccc2c1[N]C(O)=C2 + [H]", "enthalpy_of_homolysis_kj_per_mol": 357}
{"bond": "C-C", "radicals_formed": "[CH2]O + Oc1cc2ccc[c]c2[nH]1", "enthalpy_of_homolysis_kj_per_mol": 430}
{"bond": "O-H", "radicals_formed": "[O]Cc1cccc2cc(O)[nH]c12 + [H]", "enthalpy_of_homolysis_kj_per_mol": 440}
{"bond": "C-H", "radicals_formed": "OCc1c[c]cc2cc(O)[nH]c12 + [H]", "enthalpy_of_homolysis_kj_per_mol": 473}
{"bond": "C-H", "radicals_formed": "OCc1cc[c]c2cc(O)[nH]c12 + [H]", "enthalpy_of_homolysis_kj_per_mol": 473}
{"bond": "C-H", "radicals_formed": "OCc1[c]ccc2cc(O)[nH]c12 + [H]", "enthalpy_of_homolysis_kj_per_mol": 474}
{"bond": "C-O", "radicals_formed": "OCc1cccc2c[c][nH]c12 + [OH]", "enthalpy_of_homolysis_kj_per_mol": 490}
{"bond": "C-H", "radicals_formed": "OCc1cccc2[c]c(O)[nH]c12 + [H]", "enthalpy_of_homolysis_kj_per_mol": 504}

OCc1cccc2cc[nH]c12:

{"bond": "C-O", "radicals_formed": "[OH] + [CH2]c1cccc2cc[nH]c12", "enthalpy_of_homolysis_kj_per_mol": 346}
{"bond": "C-H", "radicals_formed": "O[CH]c1cccc2cc[nH]c12 + [H]", "enthalpy_of_homolysis_kj_per_mol": 349}
{"bond": "N-H", "radicals_formed": "OCc1cccc2c1[N]C=C2 + [H]", "enthalpy_of_homolysis_kj_per_mol": 402}
{"bond": "C-C", "radicals_formed": "[CH2]O + [c]1cccc2cc[nH]c12", "enthalpy_of_homolysis_kj_per_mol": 430}
{"bond": "O-H", "radicals_formed": "[O]Cc1cccc2cc[nH]c12 + [H]", "enthalpy_of_homolysis_kj_per_mol": 440}
{"bond": "C-H", "radicals_formed": "OCc1c[c]cc2cc[nH]c12 + [H]", "enthalpy_of_homolysis_kj_per_mol": 473}
{"bond": "C-H", "radicals_formed": "OCc1[c]ccc2cc[nH]c12 + [H]", "enthalpy_of_homolysis_kj_per_mol": 473}
{"bond": "C-H", "radicals_formed": "OCc1cc[c]c2cc[nH]c12 + [H]", "enthalpy_of_homolysis_kj_per_mol": 473}
{"bond": "C-H", "radicals_formed": "OCc1cccc2c[c][nH]c12 + [H]", "enthalpy_of_homolysis_kj_per_mol": 498}
{"bond": "C-H", "radicals_formed": "OCc1cccc2[c]c[nH]c12 + [H]", "enthalpy_of_homolysis_kj_per_mol": 501}

Oc1cc2cccc(-c3ccccc3)c2[nH]1:

{"bond": "O-H", "radicals_formed": "[O]c1cc2cccc(-c3ccccc3)c2[nH]1 + [H]", "enthalpy_of_homolysis_kj_per_mol": 291}
{"bond": "N-H", "radicals_formed": "OC1=Cc2cccc(-c3ccccc3)c2[N]1 + [H]", "enthalpy_of_homolysis_kj_per_mol": 351}
{"bond": "C-H", "radicals_formed": "Oc1cc2cccc(-c3[c]cccc3)c2[nH]1 + [H]", "enthalpy_of_homolysis_kj_per_mol": 467}
{"bond": "C-H", "radicals_formed": "Oc1cc2cccc(-c3c[c]ccc3)c2[nH]1 + [H]", "enthalpy_of_homolysis_kj_per_mol": 470}
{"bond": "C-H", "radicals_formed": "Oc1cc2c[c]cc(-c3ccccc3)c2[nH]1 + [H]", "enthalpy_of_homolysis_kj_per_mol": 472}
{"bond": "C-H", "radicals_formed": "Oc1cc2cccc(-c3cc[c]cc3)c2[nH]1 + [H]", "enthalpy_of_homolysis_kj_per_mol": 472}
{"bond": "C-H", "radicals_formed": "Oc1cc2[c]ccc(-c3ccccc3)c2[nH]1 + [H]", "enthalpy_of_homolysis_kj_per_mol": 474}
{"bond": "C-H", "radicals_formed": "Oc1cc2cc[c]c(-c3ccccc3)c2[nH]1 + [H]", "enthalpy_of_homolysis_kj_per_mol": 474}
{"bond": "C-O", "radicals_formed": "[OH] + [c]1cc2cccc(-c3ccccc3)c2[nH]1", "enthalpy_of_homolysis_kj_per_mol": 490}
{"bond": "C-C", "radicals_formed": "Oc1cc2ccc[c]c2[nH]1 + [c]1ccccc1", "enthalpy_of_homolysis_kj_per_mol": 501}
{"bond": "C-H", "radicals_formed": "Oc1[c]c2cccc(-c3ccccc3)c2[nH]1 + [H]", "enthalpy_of_homolysis_kj_per_mol": 505}

Oc1cc2cccc(F)c2[nH]1:

{"bond": "O-H", "radicals_formed": "[O]c1cc2cccc(F)c2[nH]1 + [H]", "enthalpy_of_homolysis_kj_per_mol": 295}
{"bond": "N-H", "radicals_formed": "OC1=Cc2cccc(F)c2[N]1 + [H]", "enthalpy_of_homolysis_kj_per_mol": 353}
{"bond": "C-H", "radicals_formed": "Oc1cc2c[c]cc(F)c2[nH]1 + [H]", "enthalpy_of_homolysis_kj_per_mol": 474}
{"bond": "C-H", "radicals_formed": "Oc1cc2[c]ccc(F)c2[nH]1 + [H]", "enthalpy_of_homolysis_kj_per_mol": 477}
{"bond": "C-H", "radicals_formed": "Oc1cc2cc[c]c(F)c2[nH]1 + [H]", "enthalpy_of_homolysis_kj_per_mol": 483}
{"bond": "C-O", "radicals_formed": "[OH] + Fc1cccc2c[c][nH]c12", "enthalpy_of_homolysis_kj_per_mol": 491}
{"bond": "C-H", "radicals_formed": "Oc1[c]c2cccc(F)c2[nH]1 + [H]", "enthalpy_of_homolysis_kj_per_mol": 506}
{"bond": "C-F", "radicals_formed": "Oc1cc2ccc[c]c2[nH]1 + [F]", "enthalpy_of_homolysis_kj_per_mol": 528}

Oc1cccc2cc(-c3ccccc3)[nH]c12:

{"bond": "O-H", "radicals_formed": "[O]c1cccc2cc(-c3ccccc3)[nH]c12 + [H]", "enthalpy_of_homolysis_kj_per_mol": 335}
{"bond": "N-H", "radicals_formed": "Oc1cccc2c1[N]C(c1ccccc1)=C2 + [H]", "enthalpy_of_homolysis_kj_per_mol": 362}
{"bond": "C-H", "radicals_formed": "Oc1cccc2cc(-c3[c]cccc3)[nH]c12 + [H]", "enthalpy_of_homolysis_kj_per_mol": 468}
{"bond": "C-O", "radicals_formed": "[OH] + [c]1cccc2cc(-c3ccccc3)[nH]c12", "enthalpy_of_homolysis_kj_per_mol": 469}
{"bond": "C-H", "radicals_formed": "Oc1cccc2cc(-c3c[c]ccc3)[nH]c12 + [H]", "enthalpy_of_homolysis_kj_per_mol": 471}
{"bond": "C-H", "radicals_formed": "Oc1c[c]cc2cc(-c3ccccc3)[nH]c12 + [H]", "enthalpy_of_homolysis_kj_per_mol": 473}
{"bond": "C-H", "radicals_formed": "Oc1cccc2cc(-c3cc[c]cc3)[nH]c12 + [H]", "enthalpy_of_homolysis_kj_per_mol": 473}
{"bond": "C-H", "radicals_formed": "Oc1[c]ccc2cc(-c3ccccc3)[nH]c12 + [H]", "enthalpy_of_homolysis_kj_per_mol": 476}
{"bond": "C-H", "radicals_formed": "Oc1cc[c]c2cc(-c3ccccc3)[nH]c12 + [H]", "enthalpy_of_homolysis_kj_per_mol": 477}
{"bond": "C-H", "radicals_formed": "Oc1cccc2[c]c(-c3ccccc3)[nH]c12 + [H]", "enthalpy_of_homolysis_kj_per_mol": 501}
{"bond": "C-C", "radicals_formed": "Oc1cccc2c[c][nH]c12 + [c]1ccccc1", "enthalpy_of_homolysis_kj_per_mol": 528}

Oc1cccc2cc(Br)[nH]c12:

{"bond": "O-H", "radicals_formed": "[O]c1cccc2cc(Br)[nH]c12 + [H]", "enthalpy_of_homolysis_kj_per_mol": 338}
{"bond": "N-H", "radicals_formed": "Oc1cccc2c1[N]C(Br)=C2 + [H]", "enthalpy_of_homolysis_kj_per_mol": 359}
{"bond": "C-Br", "radicals_formed": "Oc1cccc2c[c][nH]c12 + [Br]", "enthalpy_of_homolysis_kj_per_mol": 363}
{"bond": "C-O", "radicals_formed": "[OH] + Brc1cc2ccc[c]c2[nH]1", "enthalpy_of_homolysis_kj_per_mol": 470}
{"bond": "C-H", "radicals_formed": "Oc1c[c]cc2cc(Br)[nH]c12 + [H]", "enthalpy_of_homolysis_kj_per_mol": 473}
{"bond": "C-H", "radicals_formed": "Oc1[c]ccc2cc(Br)[nH]c12 + [H]", "enthalpy_of_homolysis_kj_per_mol": 477}
{"bond": "C-H", "radicals_formed": "Oc1cc[c]c2cc(Br)[nH]c12 + [H]", "enthalpy_of_homolysis_kj_per_mol": 478}
{"bond": "C-H", "radicals_formed": "Oc1cccc2[c]c(Br)[nH]c12 + [H]", "enthalpy_of_homolysis_kj_per_mol": 507}

Oc1cccc2cc(C(F)(F)F)[nH]c12:

{"bond": "O-H", "radicals_formed": "[O]c1cccc2cc(C(F)(F)F)[nH]c12 + [H]", "enthalpy_of_homolysis_kj_per_mol": 337}
{"bond": "N-H", "radicals_formed": "Oc1cccc2c1[N]C(C(F)(F)F)=C2 + [H]", "enthalpy_of_homolysis_kj_per_mol": 368}
{"bond": "C-O", "radicals_formed": "[OH] + FC(F)(F)c1cc2ccc[c]c2[nH]1", "enthalpy_of_homolysis_kj_per_mol": 468}
{"bond": "C-H", "radicals_formed": "Oc1c[c]cc2cc(C(F)(F)F)[nH]c12 + [H]", "enthalpy_of_homolysis_kj_per_mol": 474}
{"bond": "C-H", "radicals_formed": "Oc1cc[c]c2cc(C(F)(F)F)[nH]c12 + [H]", "enthalpy_of_homolysis_kj_per_mol": 476}
{"bond": "C-H", "radicals_formed": "Oc1[c]ccc2cc(C(F)(F)F)[nH]c12 + [H]", "enthalpy_of_homolysis_kj_per_mol": 477}
{"bond": "C-C", "radicals_formed": "Oc1cccc2c[c][nH]c12 + F[C](F)F", "enthalpy_of_homolysis_kj_per_mol": 483}
{"bond": "C-F", "radicals_formed": "Oc1cccc2cc([C](F)F)[nH]c12 + [F]", "enthalpy_of_homolysis_kj_per_mol": 494}
{"bond": "C-H", "radicals_formed": "Oc1cccc2[c]c(C(F)(F)F)[nH]c12 + [H]", "enthalpy_of_homolysis_kj_per_mol": 506}